Computed geometry (isolated molecules, Å, at the energy minimum):

C=CCOC(=O)CCC(C)=O, C8H12O3:

23
C8H12O3
C 3.32 -1.23 2.27
C 2.56 -0.57 1.40
C 2.59 -0.83 -0.06
O 1.30 -1.26 -0.54
C 0.41 -0.29 -0.78
O 0.65 0.89 -0.63
C -0.90 -0.85 -1.26
C -1.95 0.23 -1.33
C -2.30 0.78 0.05
C -3.02 2.10 0.07
O -2.03 0.17 1.06
H 3.30 -1.02 3.33
H 3.99 -2.01 1.94
H 1.89 0.21 1.74
H 3.27 -1.65 -0.30
H 2.88 0.06 -0.62
H -1.19 -1.64 -0.58
H -0.73 -1.30 -2.23
H -1.64 1.06 -1.96
H -2.88 -0.16 -1.76
H -3.39 2.31 1.07
H -3.83 2.11 -0.65
H -2.31 2.88 -0.22

Rotational constants (GHz): 2.136, 0.554, 0.499

C=CCOC(=O)CCN, C6H11NO2:

20
C6H11NO2
C -0.66 -1.10 -3.94
C 0.19 -0.67 -3.02
C -0.21 0.20 -1.88
O 0.18 -0.47 -0.67
C -0.10 0.20 0.46
O -0.66 1.27 0.47
C 0.35 -0.56 1.68
C 0.05 0.18 2.97
N 0.83 1.41 3.03
H -1.71 -0.83 -3.90
H -0.34 -1.71 -4.77
H 1.24 -0.95 -3.07
H 0.30 1.17 -1.91
H -1.28 0.38 -1.87
H -0.14 -1.54 1.66
H 1.42 -0.74 1.58
H -1.03 0.34 3.04
H 0.34 -0.46 3.80
H 0.45 2.08 2.38
H 0.76 1.82 3.95

Rotational constants (GHz): 5.846, 0.634, 0.606

C=CCOC(=O)CCO, C6H10O3:

19
C6H10O3
C -1.26 3.65 -0.62
C -1.55 2.42 -0.22
C -0.57 1.54 0.46
O -0.50 0.30 -0.28
C 0.30 -0.63 0.25
O 0.92 -0.47 1.28
C 0.35 -1.87 -0.60
C 1.04 -3.01 0.13
O 2.40 -2.73 0.41
H -2.01 4.28 -1.09
H -0.27 4.07 -0.49
H -2.55 2.01 -0.36
H 0.42 1.99 0.50
H -0.87 1.31 1.48
H -0.66 -2.13 -0.90
H 0.91 -1.62 -1.51
H 0.49 -3.24 1.05
H 1.03 -3.90 -0.50
H 2.39 -1.98 1.00

Rotational constants (GHz): 5.828, 0.634, 0.603